# Geometry (calculated, gas phase, Å, at the energy minimum)

25
C10H12OS2
H 2.745 0.825 -0.177
H 0.395 2.375 4.766
H -3.914 -2.359 -2.648
H -0.090 -0.025 3.520
H -1.253 -1.754 -3.194
C 0.876 0.051 0.678
H -3.543 -1.565 -4.204
H 1.591 3.898 2.840
C -3.903 -1.416 -3.189
S -2.896 -0.192 -2.330
S -0.301 0.698 -0.583
C 0.628 2.102 3.753
H 0.679 -1.120 -1.873
O 1.364 2.223 1.649
C 0.841 0.979 1.836
C 1.223 2.889 2.826
C 0.375 0.850 3.104
C 2.245 -0.097 0.094
H 0.497 -0.914 1.012
C 2.827 -1.278 -0.111
H 2.329 -2.201 0.156
C -1.344 -0.978 -2.444
H -4.913 -1.015 -3.228
C -0.273 -0.629 -1.716
H 3.815 -1.349 -0.540

Structure: C=C[C@H](S/C=C\SC)c1ccco1